## Heats of reaction, calculated (gas phase, 298.15 K, from a machine-learned potential, ±0.8 kcal/mol)

| reaction | type | heat of reaction (kcal/mol) |
| --- | --- | --- |
| CN=CC(Cc1ccccc1)c1ccc(F)cc1 + O ⇌ O=CC(Cc1ccccc1)c1ccc(F)cc1 + CN | reverse of the imine formation with methylamine | 4.2 |
| C=O + CC(Cc1ccccc1)c1ccc(F)cc1 ⇌ O=CC(Cc1ccccc1)c1ccc(F)cc1 + C | reverse of the exchange of groups with methane | -10.4 |
| NC(=O)N(O)c1nnn[nH]1 ⇌ N#CN(O)c1nnn[nH]1 + O | reverse of the addition of water to the C≡N bond | 45.6 |
| C#Cc1nccc(CC)n1 ⇌ C#Cc1nccc(C=C)n1 + [H][H] | reverse of the hydrogenation of the C=C bond | 28.8 |
| C#Cc1nccc(C2CC=CCC2)n1 ⇌ C#Cc1nccc(C=C)n1 + C=CC=C | reverse of the Diels-Alder reaction with 1,3-butadiene | 38.4 |
| C#CCNC(=O)O + OCC(F)(F)F ⇌ C#CCNC(=O)OCC(F)(F)F + O | reverse of the hydrolysis of the C(=O)-O bond | -1.4 |
| C#CC(Cl)NC(=O)OCC(F)(F)F + Cl ⇌ C#CCNC(=O)OCC(F)(F)F + ClCl | reverse of the chlorination of a saturated carbon | 27.6 |
| CC(O)(C#N)CNCc1ccccc1 ⇌ CC(=O)CNCc1ccccc1 + C#N | reverse of the addition of hydrogen cyanide to the carbonyl group | 13.7 |
| CC(=O)CNCc1cccc([N+](=O)[O-])c1 + O ⇌ CC(=O)CNCc1ccccc1 + O[N+](=O)[O-] | reverse of the nitration of the aromatic ring with nitric acid | 30.8 |